Enthalpies of homolysis, computed (gas phase, 298.15 K, ±3 kJ/mol):

CC(=O)OCNC(=O)c1cccc(C)c1:

{"bond": "C-O", "radicals_formed": "CC([O])=O + [CH2]NC(=O)c1cccc(C)c1", "enthalpy_of_homolysis_kj_per_mol": 359}
{"bond": "C-H", "radicals_formed": "[CH2]c1cccc(C(=O)NCOC(C)=O)c1 + hydrogen atom, [H]", "enthalpy_of_homolysis_kj_per_mol": 376}
{"bond": "C-C", "radicals_formed": "methyl radical, [CH3] + Cc1cccc(C(=O)NCO[C]=O)c1", "enthalpy_of_homolysis_kj_per_mol": 397}
{"bond": "C-H", "radicals_formed": "CC(=O)O[CH]NC(=O)c1cccc(C)c1 + hydrogen atom, [H]", "enthalpy_of_homolysis_kj_per_mol": 409}
{"bond": "C-N", "radicals_formed": "[CH2]OC(C)=O + Cc1cccc(C([NH])=O)c1", "enthalpy_of_homolysis_kj_per_mol": 410}
{"bond": "C-N", "radicals_formed": "CC(=O)OC[NH] + Cc1cccc([C]=O)c1", "enthalpy_of_homolysis_kj_per_mol": 412}
{"bond": "C-H", "radicals_formed": "[CH2]C(=O)OCNC(=O)c1cccc(C)c1 + hydrogen atom, [H]", "enthalpy_of_homolysis_kj_per_mol": 412}
{"bond": "C-O", "radicals_formed": "acetyl radical, C[C]=O + Cc1cccc(C(=O)NC[O])c1", "enthalpy_of_homolysis_kj_per_mol": 423}
{"bond": "C-C", "radicals_formed": "CC(=O)OCN[C]=O + Cc1c[c]ccc1", "enthalpy_of_homolysis_kj_per_mol": 427}
{"bond": "C-C", "radicals_formed": "CC(=O)OCNC(=O)c1c[c]ccc1 + methyl radical, [CH3]", "enthalpy_of_homolysis_kj_per_mol": 433}
{"bond": "N-H", "radicals_formed": "CC(=O)OC[N]C(=O)c1cccc(C)c1 + hydrogen atom, [H]", "enthalpy_of_homolysis_kj_per_mol": 456}
{"bond": "C-H", "radicals_formed": "CC(=O)OCNC(=O)c1[c]ccc(C)c1 + hydrogen atom, [H]", "enthalpy_of_homolysis_kj_per_mol": 466}
{"bond": "C-H", "radicals_formed": "CC(=O)OCNC(=O)c1cc[c]c(C)c1 + hydrogen atom, [H]", "enthalpy_of_homolysis_kj_per_mol": 472}
{"bond": "C-H", "radicals_formed": "CC(=O)OCNC(=O)c1c[c]cc(C)c1 + hydrogen atom, [H]", "enthalpy_of_homolysis_kj_per_mol": 472}
{"bond": "C-H", "radicals_formed": "CC(=O)OCNC(=O)c1[c]c(C)ccc1 + hydrogen atom, [H]", "enthalpy_of_homolysis_kj_per_mol": 480}

CC(=O)OCNC(=O)c1cccc(CN)c1:

{"bond": "C-N", "radicals_formed": "[CH2]c1cccc(C(=O)NCOC(C)=O)c1 + amino radical, [NH2]", "enthalpy_of_homolysis_kj_per_mol": 308}
{"bond": "C-H", "radicals_formed": "CC(=O)OCNC(=O)c1cccc([CH]N)c1 + hydrogen atom, [H]", "enthalpy_of_homolysis_kj_per_mol": 335}
{"bond": "C-O", "radicals_formed": "CC([O])=O + [CH2]NC(=O)c1cccc(CN)c1", "enthalpy_of_homolysis_kj_per_mol": 358}
{"bond": "C-C", "radicals_formed": "methyl radical, [CH3] + NCc1cccc(C(=O)NCO[C]=O)c1", "enthalpy_of_homolysis_kj_per_mol": 397}
{"bond": "C-C", "radicals_formed": "CC(=O)OCNC(=O)c1c[c]ccc1 + [CH2]N", "enthalpy_of_homolysis_kj_per_mol": 401}
{"bond": "C-H", "radicals_formed": "CC(=O)O[CH]NC(=O)c1cccc(CN)c1 + hydrogen atom, [H]", "enthalpy_of_homolysis_kj_per_mol": 409}
{"bond": "C-N", "radicals_formed": "[CH2]OC(C)=O + [NH]C(=O)c1cccc(CN)c1", "enthalpy_of_homolysis_kj_per_mol": 410}
{"bond": "C-H", "radicals_formed": "[CH2]C(=O)OCNC(=O)c1cccc(CN)c1 + hydrogen atom, [H]", "enthalpy_of_homolysis_kj_per_mol": 412}
{"bond": "C-N", "radicals_formed": "CC(=O)OC[NH] + NCc1cccc([C]=O)c1", "enthalpy_of_homolysis_kj_per_mol": 412}
{"bond": "N-H", "radicals_formed": "CC(=O)OCNC(=O)c1cccc(C[NH])c1 + hydrogen atom, [H]", "enthalpy_of_homolysis_kj_per_mol": 418}
{"bond": "C-O", "radicals_formed": "acetyl radical, C[C]=O + NCc1cccc(C(=O)NC[O])c1", "enthalpy_of_homolysis_kj_per_mol": 422}
{"bond": "C-C", "radicals_formed": "CC(=O)OCN[C]=O + NCc1c[c]ccc1", "enthalpy_of_homolysis_kj_per_mol": 428}
{"bond": "N-H", "radicals_formed": "CC(=O)OC[N]C(=O)c1cccc(CN)c1 + hydrogen atom, [H]", "enthalpy_of_homolysis_kj_per_mol": 456}
{"bond": "C-H", "radicals_formed": "CC(=O)OCNC(=O)c1[c]ccc(CN)c1 + hydrogen atom, [H]", "enthalpy_of_homolysis_kj_per_mol": 465}
{"bond": "C-H", "radicals_formed": "CC(=O)OCNC(=O)c1[c]c(CN)ccc1 + hydrogen atom, [H]", "enthalpy_of_homolysis_kj_per_mol": 467}
{"bond": "C-H", "radicals_formed": "CC(=O)OCNC(=O)c1cc[c]c(CN)c1 + hydrogen atom, [H]", "enthalpy_of_homolysis_kj_per_mol": 471}
{"bond": "C-H", "radicals_formed": "CC(=O)OCNC(=O)c1c[c]cc(CN)c1 + hydrogen atom, [H]", "enthalpy_of_homolysis_kj_per_mol": 471}

CC(=O)OCNC(=O)c1cccc(F)c1:

{"bond": "C-O", "radicals_formed": "CC([O])=O + [CH2]NC(=O)c1cccc(F)c1", "enthalpy_of_homolysis_kj_per_mol": 359}
{"bond": "C-C", "radicals_formed": "methyl radical, [CH3] + O=[C]OCNC(=O)c1cccc(F)c1", "enthalpy_of_homolysis_kj_per_mol": 399}
{"bond": "C-H", "radicals_formed": "CC(=O)O[CH]NC(=O)c1cccc(F)c1 + hydrogen atom, [H]", "enthalpy_of_homolysis_kj_per_mol": 409}
{"bond": "C-N", "radicals_formed": "[CH2]OC(C)=O + [NH]C(=O)c1cccc(F)c1", "enthalpy_of_homolysis_kj_per_mol": 411}
{"bond": "C-H", "radicals_formed": "[CH2]C(=O)OCNC(=O)c1cccc(F)c1 + hydrogen atom, [H]", "enthalpy_of_homolysis_kj_per_mol": 412}
{"bond": "C-N", "radicals_formed": "CC(=O)OC[NH] + O=[C]c1cccc(F)c1", "enthalpy_of_homolysis_kj_per_mol": 414}
{"bond": "C-O", "radicals_formed": "acetyl radical, C[C]=O + [O]CNC(=O)c1cccc(F)c1", "enthalpy_of_homolysis_kj_per_mol": 424}
{"bond": "C-C", "radicals_formed": "CC(=O)OCN[C]=O + Fc1c[c]ccc1", "enthalpy_of_homolysis_kj_per_mol": 426}
{"bond": "N-H", "radicals_formed": "CC(=O)OC[N]C(=O)c1cccc(F)c1 + hydrogen atom, [H]", "enthalpy_of_homolysis_kj_per_mol": 457}
{"bond": "C-H", "radicals_formed": "CC(=O)OCNC(=O)c1[c]ccc(F)c1 + hydrogen atom, [H]", "enthalpy_of_homolysis_kj_per_mol": 469}
{"bond": "C-H", "radicals_formed": "CC(=O)OCNC(=O)c1c[c]cc(F)c1 + hydrogen atom, [H]", "enthalpy_of_homolysis_kj_per_mol": 474}
{"bond": "C-H", "radicals_formed": "CC(=O)OCNC(=O)c1[c]c(F)ccc1 + hydrogen atom, [H]", "enthalpy_of_homolysis_kj_per_mol": 477}
{"bond": "C-H", "radicals_formed": "CC(=O)OCNC(=O)c1cc[c]c(F)c1 + hydrogen atom, [H]", "enthalpy_of_homolysis_kj_per_mol": 483}
{"bond": "C-F", "radicals_formed": "CC(=O)OCNC(=O)c1c[c]ccc1 + fluorine atom, [F]", "enthalpy_of_homolysis_kj_per_mol": 529}

CC(=O)OCNC(=O)c1cccc(S(C)(=O)=O)c1:

{"bond": "C-S", "radicals_formed": "CC(=O)OCNC(=O)c1cccc([S](=O)=O)c1 + methyl radical, [CH3]", "enthalpy_of_homolysis_kj_per_mol": 301}
{"bond": "C-S", "radicals_formed": "CC(=O)OCNC(=O)c1c[c]ccc1 + C[S](=O)=O", "enthalpy_of_homolysis_kj_per_mol": 345}
{"bond": "C-O", "radicals_formed": "CC([O])=O + [CH2]NC(=O)c1cccc(S(C)(=O)=O)c1", "enthalpy_of_homolysis_kj_per_mol": 356}
{"bond": "C-C", "radicals_formed": "methyl radical, [CH3] + CS(=O)(=O)c1cccc(C(=O)NCO[C]=O)c1", "enthalpy_of_homolysis_kj_per_mol": 399}
{"bond": "C-H", "radicals_formed": "CC(=O)O[CH]NC(=O)c1cccc(S(C)(=O)=O)c1 + hydrogen atom, [H]", "enthalpy_of_homolysis_kj_per_mol": 409}
{"bond": "C-N", "radicals_formed": "[CH2]OC(C)=O + CS(=O)(=O)c1cccc(C([NH])=O)c1", "enthalpy_of_homolysis_kj_per_mol": 411}
{"bond": "C-H", "radicals_formed": "[CH2]C(=O)OCNC(=O)c1cccc(S(C)(=O)=O)c1 + hydrogen atom, [H]", "enthalpy_of_homolysis_kj_per_mol": 412}
{"bond": "C-N", "radicals_formed": "CC(=O)OC[NH] + CS(=O)(=O)c1cccc([C]=O)c1", "enthalpy_of_homolysis_kj_per_mol": 416}
{"bond": "C-O", "radicals_formed": "acetyl radical, C[C]=O + CS(=O)(=O)c1cccc(C(=O)NC[O])c1", "enthalpy_of_homolysis_kj_per_mol": 422}
{"bond": "C-C", "radicals_formed": "CC(=O)OCN[C]=O + CS(=O)(=O)c1c[c]ccc1", "enthalpy_of_homolysis_kj_per_mol": 426}
{"bond": "C-H", "radicals_formed": "[CH2]S(=O)(=O)c1cccc(C(=O)NCOC(C)=O)c1 + hydrogen atom, [H]", "enthalpy_of_homolysis_kj_per_mol": 437}
{"bond": "N-H", "radicals_formed": "CC(=O)OC[N]C(=O)c1cccc(S(C)(=O)=O)c1 + hydrogen atom, [H]", "enthalpy_of_homolysis_kj_per_mol": 454}
{"bond": "C-H", "radicals_formed": "CC(=O)OCNC(=O)c1[c]ccc(S(C)(=O)=O)c1 + hydrogen atom, [H]", "enthalpy_of_homolysis_kj_per_mol": 468}
{"bond": "C-H", "radicals_formed": "CC(=O)OCNC(=O)c1[c]c(S(C)(=O)=O)ccc1 + hydrogen atom, [H]", "enthalpy_of_homolysis_kj_per_mol": 471}
{"bond": "C-H", "radicals_formed": "CC(=O)OCNC(=O)c1c[c]cc(S(C)(=O)=O)c1 + hydrogen atom, [H]", "enthalpy_of_homolysis_kj_per_mol": 474}
{"bond": "C-H", "radicals_formed": "CC(=O)OCNC(=O)c1cc[c]c(S(C)(=O)=O)c1 + hydrogen atom, [H]", "enthalpy_of_homolysis_kj_per_mol": 480}

CC(=O)OCNC(=O)c1cccc([N+](=O)[O-])c1:

{"bond": "C-N", "radicals_formed": "CC(=O)OCNC(=O)c1c[c]ccc1 + O=[N+][O-]", "enthalpy_of_homolysis_kj_per_mol": 305}
{"bond": "C-O", "radicals_formed": "CC([O])=O + [CH2]NC(=O)c1cccc([N+](=O)[O-])c1", "enthalpy_of_homolysis_kj_per_mol": 358}
{"bond": "C-C", "radicals_formed": "methyl radical, [CH3] + O=[C]OCNC(=O)c1cccc([N+](=O)[O-])c1", "enthalpy_of_homolysis_kj_per_mol": 400}
{"bond": "C-H", "radicals_formed": "CC(=O)O[CH]NC(=O)c1cccc([N+](=O)[O-])c1 + hydrogen atom, [H]", "enthalpy_of_homolysis_kj_per_mol": 409}
{"bond": "C-N", "radicals_formed": "[CH2]OC(C)=O + [NH]C(=O)c1cccc([N+](=O)[O-])c1", "enthalpy_of_homolysis_kj_per_mol": 412}
{"bond": "C-H", "radicals_formed": "[CH2]C(=O)OCNC(=O)c1cccc([N+](=O)[O-])c1 + hydrogen atom, [H]", "enthalpy_of_homolysis_kj_per_mol": 414}
{"bond": "C-N", "radicals_formed": "CC(=O)OC[NH] + O=[C]c1cccc([N+](=O)[O-])c1", "enthalpy_of_homolysis_kj_per_mol": 417}
{"bond": "C-O", "radicals_formed": "acetyl radical, C[C]=O + [O]CNC(=O)c1cccc([N+](=O)[O-])c1", "enthalpy_of_homolysis_kj_per_mol": 423}
{"bond": "C-C", "radicals_formed": "CC(=O)OCN[C]=O + O=[N+]([O-])c1c[c]ccc1", "enthalpy_of_homolysis_kj_per_mol": 426}
{"bond": "N-H", "radicals_formed": "CC(=O)OC[N]C(=O)c1cccc([N+](=O)[O-])c1 + hydrogen atom, [H]", "enthalpy_of_homolysis_kj_per_mol": 458}
{"bond": "C-H", "radicals_formed": "CC(=O)OCNC(=O)c1[c]ccc([N+](=O)[O-])c1 + hydrogen atom, [H]", "enthalpy_of_homolysis_kj_per_mol": 470}
{"bond": "C-H", "radicals_formed": "CC(=O)OCNC(=O)c1c[c]cc([N+](=O)[O-])c1 + hydrogen atom, [H]", "enthalpy_of_homolysis_kj_per_mol": 476}
{"bond": "C-H", "radicals_formed": "CC(=O)OCNC(=O)c1[c]c([N+](=O)[O-])ccc1 + hydrogen atom, [H]", "enthalpy_of_homolysis_kj_per_mol": 477}
{"bond": "C-H", "radicals_formed": "CC(=O)OCNC(=O)c1cc[c]c([N+](=O)[O-])c1 + hydrogen atom, [H]", "enthalpy_of_homolysis_kj_per_mol": 485}

CC(=O)Oc1cccc(C(=O)NCC(=O)O)c1:

{"bond": "C-O", "radicals_formed": "acetyl radical, C[C]=O + [O]c1cccc(C(=O)NCC(=O)O)c1", "enthalpy_of_homolysis_kj_per_mol": 321}
{"bond": "C-H", "radicals_formed": "CC(=O)Oc1cccc(C(=O)N[CH]C(=O)O)c1 + hydrogen atom, [H]", "enthalpy_of_homolysis_kj_per_mol": 350}
{"bond": "C-C", "radicals_formed": "[CH2]NC(=O)c1cccc(OC(C)=O)c1 + O=[C]O", "enthalpy_of_homolysis_kj_per_mol": 358}
{"bond": "C-N", "radicals_formed": "CC(=O)Oc1cccc(C([NH])=O)c1 + [CH2]C(=O)O", "enthalpy_of_homolysis_kj_per_mol": 381}
{"bond": "C-C", "radicals_formed": "methyl radical, [CH3] + O=[C]Oc1cccc(C(=O)NCC(=O)O)c1", "enthalpy_of_homolysis_kj_per_mol": 399}
{"bond": "C-N", "radicals_formed": "CC(=O)Oc1cccc([C]=O)c1 + [NH]CC(=O)O", "enthalpy_of_homolysis_kj_per_mol": 406}
{"bond": "C-H", "radicals_formed": "[CH2]C(=O)Oc1cccc(C(=O)NCC(=O)O)c1 + hydrogen atom, [H]", "enthalpy_of_homolysis_kj_per_mol": 415}
{"bond": "C-O", "radicals_formed": "CC([O])=O + O=C(O)CNC(=O)c1c[c]ccc1", "enthalpy_of_homolysis_kj_per_mol": 418}
{"bond": "C-C", "radicals_formed": "CC(=O)Oc1c[c]ccc1 + O=[C]NCC(=O)O", "enthalpy_of_homolysis_kj_per_mol": 428}
{"bond": "N-H", "radicals_formed": "CC(=O)Oc1cccc(C(=O)[N]CC(=O)O)c1 + hydrogen atom, [H]", "enthalpy_of_homolysis_kj_per_mol": 456}
{"bond": "C-O", "radicals_formed": "CC(=O)Oc1cccc(C(=O)NC[C]=O)c1 + hydroxyl radical, [OH]", "enthalpy_of_homolysis_kj_per_mol": 464}
{"bond": "C-H", "radicals_formed": "CC(=O)Oc1[c]c(C(=O)NCC(=O)O)ccc1 + hydrogen atom, [H]", "enthalpy_of_homolysis_kj_per_mol": 466}
{"bond": "O-H", "radicals_formed": "CC(=O)Oc1cccc(C(=O)NCC([O])=O)c1 + hydrogen atom, [H]", "enthalpy_of_homolysis_kj_per_mol": 468}
{"bond": "C-H", "radicals_formed": "CC(=O)Oc1cc[c]c(C(=O)NCC(=O)O)c1 + hydrogen atom, [H]", "enthalpy_of_homolysis_kj_per_mol": 468}
{"bond": "C-H", "radicals_formed": "CC(=O)Oc1c[c]cc(C(=O)NCC(=O)O)c1 + hydrogen atom, [H]", "enthalpy_of_homolysis_kj_per_mol": 473}
{"bond": "C-H", "radicals_formed": "CC(=O)Oc1[c]ccc(C(=O)NCC(=O)O)c1 + hydrogen atom, [H]", "enthalpy_of_homolysis_kj_per_mol": 476}